Electron affinities of radicals (computed, gas phase, 298.15 K, machine-learned potential, ±2 kJ/mol):

radical	anion	electron affinity (kJ/mol)
N#C[CH]C1CCC(Cl)C1	N#C[CH-]C1CCC(Cl)C1	162.3
[NH]C(C=O)C(=O)OCC=O	[NH-]C(C=O)C(=O)OCC=O	186.0
COc1ccc(C=C=C[CH]C(C)=O)cc1	COc1ccc(C=C=C[CH-]C(C)=O)cc1	193.3
COC(=O)[CH]C(C)CO	COC(=O)[CH-]C(C)CO	195.7
COC(=O)CC(C)C[O]	COC(=O)CC(C)C[O-]	201.1
[CH2]C(=O)CC=C=Cc1ccc(OC)cc1	[CH2-]C(=O)CC=C=Cc1ccc(OC)cc1	205.4
O=C([CH]Oc1ccccc1)OO	O=C([CH-]Oc1ccccc1)OO	214.1
[O]c1csc(Cc2ccccc2)n1	[O-]c1csc(Cc2ccccc2)n1	214.1
N[C](C=O)C(=O)OCC=O	N[C-](C=O)C(=O)OCC=O	214.5
NC(C=O)C(=O)O[CH]C=O	NC(C=O)C(=O)O[CH-]C=O	236.3
COS(=O)(=O)OCCC[O]	COS(=O)(=O)OCCC[O-]	261.3
CC(C)(C)C1(F)[N]C1F	CC(C)(C)C1(F)[N-]C1F	264.9
[O]OC(=O)COc1ccccc1	O=C(COc1ccccc1)O[O-]	275.2
C#CC[N]C(=O)c1cccc(-c2ccccc2)c1	C#CC[N-]C(=O)c1cccc(-c2ccccc2)c1	314.3
[C]#CCNC(=O)c1cccc(-c2ccccc2)c1	[C-]#CCNC(=O)c1cccc(-c2ccccc2)c1	331.2